A relaxed molecule: calculated positions (Å); atoms in the order of the SMILES, hydrogens last

**C#CCCC[C@@H](Br)CC#C**

Triple bonds: C1#C2, C9#C10

Angles: C1–C2–C3 178°, C2–C3–C4 113°, C3–C4–C5 114°, C4–C5–C6 115°, C5–C6–Br7 110°, C5–C6–C8 113°, Br7–C6–C8 107°, C6–C8–C9 111°, C8–C9–C10 178°

C6 [C@@H]: H18, Br7, C8 clockwise seen from C5

Positions:
C1 0.01 2.20 -2.07
C2 -0.87 1.51 -1.62
C3 -1.90 0.65 -1.06
C4 -1.46 -0.81 -0.95
C5 -0.15 -1.01 -0.19
C6 -0.10 -0.37 1.19
Br7 -1.54 -1.07 2.32
C8 1.21 -0.62 1.92
C9 2.34 -0.02 1.20
C10 3.25 0.50 0.60
H11 0.78 2.81 -2.46
H12 -2.80 0.71 -1.68
H13 -2.19 1.02 -0.07
H14 -2.26 -1.38 -0.47
H15 -1.33 -1.22 -1.95
H16 0.67 -0.57 -0.76
H17 0.05 -2.08 -0.09
H18 -0.29 0.70 1.13
H19 1.37 -1.70 2.01
H20 1.16 -0.21 2.92
H21 4.05 0.95 0.08